Enthalpies of isomers (calculated, gas phase, 298.15 K):

C5H8ClF3O3 (±0.5 kcal/mol):

isomer,relative enthalpy (kcal/mol)
O[C@@H](CCl)[C@H](O)COC(F)(F)F,0.0
CO[C@](O)(CCl)COC(F)(F)F,6.3
FC(F)(F)OCOCOCCCl,15.4

C12H14O2 (±0.2 kcal/mol):

isomer,relative enthalpy (kcal/mol)
C=C[C@H](O/C=C/C(=C)C)c1ccco1,0.0
C=C[C@H](O/C=C\C(=C)C)c1ccco1,1.2

C11H19N (±0.2 kcal/mol):

isomer,relative enthalpy (kcal/mol)
C1CC[C@H]2[C@H](C1)[C@@H]1CCCN[C@H]21,0.0
C1CC[C@H]2[C@H](C1)[C@H]1CCCN[C@@H]21,3.3
C1CC[C@H]2[C@@H](C1)[C@H]1CCCN[C@H]21,4.7
C1CC[C@H]2[C@H](C1)[C@@H]1CCCN[C@@H]21,31.4

C4H6ClF3O2S (±0.2 kcal/mol):

isomer,relative enthalpy (kcal/mol)
C[S@](=O)[C@H](Cl)COC(F)(F)F,0.0
C[S@](=O)[C@@H](Cl)COC(F)(F)F,0.8